**Computed enthalpies of homolysis (isolated molecules, 298.15 K, ±0.02 eV)**

CS(=O)(=O)CC(N)CBr

bond,radicals formed,enthalpy of homolysis (eV)
C-S,[CH3] + NC(CBr)C[S](=O)=O,3.139
C-Br,[CH2]C(N)CS(C)(=O)=O + [Br],3.150
C-S,C[S](=O)=O + [CH2]C(N)CBr,3.160
C-C,CS(=O)(=O)C[CH]N + [CH2]Br,3.459
C-C,[CH2]S(C)(=O)=O + N[CH]CBr,3.500
C-N,CS(=O)(=O)C[CH]CBr + [NH2],3.628
C-H,CS(=O)(=O)C[C](N)CBr + [H],3.669
C-H,CS(=O)(=O)CC(N)[CH]Br + [H],4.322
C-H,CS(=O)(=O)[CH]C(N)CBr + [H],4.377
N-H,CS(=O)(=O)CC([NH])CBr + [H],4.430
C-H,[CH2]S(=O)(=O)CC(N)CBr + [H],4.526

CS(=O)(=O)CC(N)CC(N)=O

bond,radicals formed,enthalpy of homolysis (eV)
C-S,[CH3] + NC(=O)CC(N)C[S](=O)=O,3.143
C-S,C[S](=O)=O + [CH2]C(N)CC(N)=O,3.235
C-C,CS(=O)(=O)C[CH]N + [CH2]C(N)=O,3.435
C-N,CS(=O)(=O)C[CH]CC(N)=O + [NH2],3.691
C-C,[CH2]S(C)(=O)=O + N[CH]CC(N)=O,3.814
C-H,CS(=O)(=O)C[C](N)CC(N)=O + [H],3.880
C-C,[CH2]C(N)CS(C)(=O)=O + N[C]=O,3.977
C-H,CS(=O)(=O)CC(N)[CH]C(N)=O + [H],4.220
C-H,CS(=O)(=O)[CH]C(N)CC(N)=O + [H],4.391
C-N,CS(=O)(=O)CC(N)C[C]=O + [NH2],4.423
N-H,CS(=O)(=O)CC([NH])CC(N)=O + [H],4.430
C-H,[CH2]S(=O)(=O)CC(N)CC(N)=O + [H],4.547
N-H,CS(=O)(=O)CC(N)CC([NH])=O + [H],4.934